**Computed vibrations (gas phase, harmonic)**

O=C(Cc1cccc2c(CCO)[nH]nc12)C1CC1, C14H16N2O2:

Harmonic vibrations (cm^-1): 23, 32, 40, 53, 70, 112, 126, 171, 197, 214, 229, 256, 259, 282, 299, 356, 388, 440, 479, 533, 539, 571, 588, 602, 662, 683, 719, 740, 755, 762, 768, 810, 817, 845, 871, 878, 904, 911, 937, 954, 957, 975, 1018, 1050, 1058, 1067, 1091, 1102, 1117, 1127, 1143, 1158, 1171, 1181, 1206, 1217, 1225, 1232, 1255, 1271, 1300, 1306, 1331, 1360, 1367, 1420, 1432, 1433, 1454, 1460, 1468, 1475, 1478, 1500, 1525, 1542, 1584, 1602, 1674, 1751, 3024, 3040, 3057, 3074, 3100, 3129, 3149, 3152, 3173, 3181, 3200, 3201, 3242, 3256, 3631, 3855
Zero-point energy: 176.4 kcal/mol
Entropy at 298.15 K (vibrations below 60 cm^-1 counted as 60): 543.4 J/(mol K)
Rotational constants (GHz): 0.748, 0.241, 0.204

C[Si](C)(C)[C@H](N)C(=O)NCB(O)O, C6H17BN2O3Si:

Harmonic vibrations (cm^-1): 31, 36, 48, 76, 109, 150, 156, 161, 165, 174, 185, 203, 212, 217, 228, 266, 273, 301, 321, 385, 442, 530, 557, 581, 630, 651, 677, 683, 699, 710, 726, 740, 764, 781, 803, 850, 867, 872, 875, 889, 901, 956, 1042, 1078, 1107, 1132, 1174, 1269, 1271, 1288, 1289, 1295, 1300, 1306, 1334, 1429, 1456, 1458, 1461, 1464, 1467, 1470, 1474, 1480, 1581, 1668, 1684, 3006, 3014, 3024, 3028, 3030, 3106, 3107, 3111, 3112, 3114, 3117, 3129, 3507, 3508, 3580, 3594, 3848
Zero-point energy: 155.5 kcal/mol
Entropy at 298.15 K (vibrations below 60 cm^-1 counted as 60): 551.6 J/(mol K)
Rotational constants (GHz): 1.437, 0.334, 0.317